Bond strengths (computed, gas phase, 298.15 K, some bonds left out, machine-learned potential, ±0.5 kcal/mol)

**CC1NC(CCN)C(COC(=O)O)CO1**

bond	radicals formed	bond dissociation enthalpy (kcal/mol)
C-O	CC1NC(CCN)C(CO[C]=O)CO1 + [OH] (hydroxyl radical)	114.3
O-H	CC1NC(CCN)C(COC([O])=O)CO1 + [H] (hydrogen atom)	110.4
C-H	[CH2]C1NC(CCN)C(COC(=O)O)CO1 + [H] (hydrogen atom)	103.3
C-H	CC1NC(CCN)[C](COC(=O)O)CO1 + [H] (hydrogen atom)	102.0
N-H	CC1NC(CC[NH])C(COC(=O)O)CO1 + [H] (hydrogen atom)	101.7
C-O	CC1NC(CCN)C(C[O])CO1 + O=[C]O	101.6
C-H	CC1NC([CH]CN)C(COC(=O)O)CO1 + [H] (hydrogen atom)	101.0
N-H	CC1[N]C(CCN)C(COC(=O)O)CO1 + [H] (hydrogen atom)	99.8
C-H	CC1NC(CCN)C([CH]OC(=O)O)CO1 + [H] (hydrogen atom)	99.8
C-H	CC1NC(CCN)C(COC(=O)O)[CH]O1 + [H] (hydrogen atom)	96.1
C-H	C[C]1NC(CCN)C(COC(=O)O)CO1 + [H] (hydrogen atom)	95.1
C-H	CC1N[C](CCN)C(COC(=O)O)CO1 + [H] (hydrogen atom)	93.5
C-H	CC1NC(C[CH]N)C(COC(=O)O)CO1 + [H] (hydrogen atom)	93.4
C-C	[CH3] (methyl radical) + NCCC1N[CH]OCC1COC(=O)O	90.9
C-C	CC1NC(CCN)[CH]CO1 + [CH2]OC(=O)O	90.8
C-O	[CH2]C1COC(C)NC1CCN + [O]C(=O)O	88.9
C-N	[CH2]CC1NC(C)OCC1COC(=O)O + [NH2] (amino radical)	88.4
C-C	CC1N[CH]C(COC(=O)O)CO1 + [CH2]CN	84.6
C-C	[CH2]C1NC(C)OCC1COC(=O)O + [CH2]N	82.8

**CC1NCC([N+](=O)[O-])O1**

bond	radicals formed	bond dissociation enthalpy (kcal/mol)
C-H	[CH2]C1NCC([N+](=O)[O-])O1 + [H] (hydrogen atom)	103.9
C-H	C[C]1NCC([N+](=O)[O-])O1 + [H] (hydrogen atom)	95.7
N-H	CC1[N]CC([N+](=O)[O-])O1 + [H] (hydrogen atom)	95.7
C-H	CC1N[CH]C([N+](=O)[O-])O1 + [H] (hydrogen atom)	94.8
C-H	CC1NC[C]([N+](=O)[O-])O1 + [H] (hydrogen atom)	93.7
C-C	[CH3] (methyl radical) + O=[N+]([O-])C1CN[CH]O1	91.0